# Enthalpies of isomers, calculated (gas phase, 298.15 K, from a machine-learned potential, ±0.01 eV)

## C10H15BrF2S

| isomer | relative enthalpy (eV) |
| --- | --- |
| CS[C@H]1C[C@H](Br)[C@@H]2CC[C@@H](C(F)F)[C@@H]21 | 0.000 |
| CS[C@H]1C[C@@H](Br)[C@H]2CC[C@H](C(F)F)[C@H]21 | 0.054 |
| CS[C@H]1C[C@H](Br)[C@@H]2CC[C@H](C(F)F)[C@@H]21 | 0.108 |
| CS[C@H]1C[C@H](Br)[C@H]2CC[C@@H](C(F)F)[C@H]21 | 0.170 |

## C7H9F3O3

| isomer | relative enthalpy (eV) |
| --- | --- |
| CC(=O)O[C@H](C[C@H]1CO1)C(F)(F)F | 0.000 |
| CC(=O)O[C@H](C[C@@H]1CO1)C(F)(F)F | 0.034 |